Vibrations of CCO[C@]1(C(F)F)CCCO1, C7H12F2O2, calculated (gas phase, harmonic):

Frequencies (harmonic, cm-1): 59, 84, 99, 117, 137, 194, 250, 279, 290, 338, 369, 401, 483, 573, 586, 655, 716, 779, 830, 880, 898, 919, 949, 1004, 1036, 1056, 1094, 1119, 1127, 1141, 1159, 1186, 1191, 1219, 1251, 1275, 1287, 1308, 1344, 1364, 1374, 1395, 1402, 1421, 1440, 1491, 1493, 1506, 1511, 1534, 1536, 3019, 3040, 3052, 3069, 3075, 3086, 3120, 3129, 3130, 3132, 3140, 3146
Zero-point energy: 5.225 eV
Entropy at 298.15 K (vibrations below 60 cm^-1 counted as 60): 433.6 J/(mol K)
Rotational constants (GHz): 1.386, 0.961, 0.694